# Computed bond dissociation enthalpy by substituent (gas phase, 298.15 K, ±0.5 kcal/mol)

| substituent | molecule | product | bond dissociation enthalpy (kcal/mol) |
| --- | --- | --- | --- |
| aminomethyl | NCCNC(=O)Cc1ccccc1 | NCCN[C]=O + [CH2]c1ccccc1 | 76.0 |
| dimethylamino | CN(C)CNC(=O)Cc1ccccc1 | CN(C)CN[C]=O + [CH2]c1ccccc1 | 76.2 |
| methoxy | COCNC(=O)Cc1ccccc1 | COCN[C]=O + [CH2]c1ccccc1 | 76.3 |
| H | CNC(=O)Cc1ccccc1 | CN[C]=O + [CH2]c1ccccc1 | 76.4 |
| amino | NCNC(=O)Cc1ccccc1 | NCN[C]=O + [CH2]c1ccccc1 | 76.5 |
| ethyl | CCCNC(=O)Cc1ccccc1 | CCCN[C]=O + [CH2]c1ccccc1 | 76.5 |
| vinyl | C=CCNC(=O)Cc1ccccc1 | C=CCN[C]=O + [CH2]c1ccccc1 | 76.6 |
| methylthio | CSCNC(=O)Cc1ccccc1 | CSCN[C]=O + [CH2]c1ccccc1 | 76.8 |
| isopropyl | CC(C)CNC(=O)Cc1ccccc1 | CC(C)CN[C]=O + [CH2]c1ccccc1 | 76.8 |
| tert-butyl | CC(C)(C)CNC(=O)Cc1ccccc1 | CC(C)(C)CN[C]=O + [CH2]c1ccccc1 | 76.9 |
| phenyl | O=C(Cc1ccccc1)NCc1ccccc1 | O=[C]NCc1ccccc1 + [CH2]c1ccccc1 | 76.9 |
| methoxycarbonyl | COC(=O)CNC(=O)Cc1ccccc1 | COC(=O)CN[C]=O + [CH2]c1ccccc1 | 76.9 |
| formyl | O=CCNC(=O)Cc1ccccc1 | O=[C]NCC=O + [CH2]c1ccccc1 | 77.1 |
| acetoxy | CC(=O)OCNC(=O)Cc1ccccc1 | CC(=O)OCN[C]=O + [CH2]c1ccccc1 | 77.1 |
| mercapto | O=C(Cc1ccccc1)NCS | O=[C]NCS + [CH2]c1ccccc1 | 77.8 |
| chloro | O=C(Cc1ccccc1)NCCl | O=[C]NCCl + [CH2]c1ccccc1 | 77.9 |
| benzyl | O=C(Cc1ccccc1)NCCc1ccccc1 | O=[C]NCCc1ccccc1 + [CH2]c1ccccc1 | 78.0 |
| trifluoromethyl | O=C(Cc1ccccc1)NCC(F)(F)F | O=[C]NCC(F)(F)F + [CH2]c1ccccc1 | 78.1 |
| bromo | O=C(Cc1ccccc1)NCBr | O=[C]NCBr + [CH2]c1ccccc1 | 78.2 |
| cyano | N#CCNC(=O)Cc1ccccc1 | N#CCN[C]=O + [CH2]c1ccccc1 | 78.3 |

| substituent | molecule | product | bond dissociation enthalpy (kcal/mol) |
| --- | --- | --- | --- |
| dimethylamino | COC(=O)c1cc(N(C)C)n[nH]1 | COC(=O)c1[c]c(N(C)C)n[nH]1 + [H] | 120.8 |
| phenyl | COC(=O)c1cc(-c2ccccc2)n[nH]1 | COC(=O)c1[c]c(-c2ccccc2)n[nH]1 + [H] | 120.8 |
| methyl | COC(=O)c1cc(C)n[nH]1 | COC(=O)c1[c]c(C)n[nH]1 + [H] | 120.8 |
| cyclopropyl | COC(=O)c1cc(C2CC2)n[nH]1 | COC(=O)c1[c]c(C2CC2)n[nH]1 + [H] | 121.1 |
| H | COC(=O)c1ccn[nH]1 | COC(=O)c1[c]cn[nH]1 + [H] | 121.4 |
| acetoxy | COC(=O)c1cc(OC(C)=O)n[nH]1 | COC(=O)c1[c]c(OC(C)=O)n[nH]1 + [H] | 121.9 |
| methylthio | COC(=O)c1cc(SC)n[nH]1 | COC(=O)c1[c]c(SC)n[nH]1 + [H] | 121.9 |
| mercapto | COC(=O)c1cc(S)n[nH]1 | COC(=O)c1[c]c(S)n[nH]1 + [H] | 122.0 |
| trifluoromethyl | COC(=O)c1cc(C(F)(F)F)n[nH]1 | COC(=O)c1[c]c(C(F)(F)F)n[nH]1 + [H] | 122.8 |
| methoxycarbonyl | COC(=O)c1cc(C(=O)OC)[nH]n1 | COC(=O)c1[c]c(C(=O)OC)[nH]n1 + [H] | 122.9 |
| fluoro | COC(=O)c1cc(F)n[nH]1 | COC(=O)c1[c]c(F)n[nH]1 + [H] | 123.0 |
| carbamoyl | COC(=O)c1cc(C(N)=O)n[nH]1 | COC(=O)c1[c]c(C(N)=O)n[nH]1 + [H] | 123.2 |
| carboxy | COC(=O)c1cc(C(=O)O)n[nH]1 | COC(=O)c1[c]c(C(=O)O)n[nH]1 + [H] | 123.3 |
| nitro | COC(=O)c1cc([N+](=O)[O-])n[nH]1 | COC(=O)c1[c]c([N+](=O)[O-])n[nH]1 + [H] | 123.8 |